## Tautomeric equilibria, calculated (isolated molecules, 298.15 K, ±0.03 eV)

tautomer A: tautomer B, ΔH (A to B) (eV), ΔG (A to B) (eV)
- O=C(Nc1cc2ncccc2cn1)c1cccs1: O=C(N=c1cc2ncccc2c[nH]1)c1cccs1, 0.425, 0.449
- O=C(Nc1cc2ncccc2cn1)c1cccs1: O=C(N=c1cc2[nH]cccc-2cn1)c1cccs1, 1.301, 1.299
- O=C(Nc1cc2ncccc2cn1)c1cccs1: OC(=Nc1cc2ncccc2cn1)c1cccs1, 0.224, 0.245